Deprotonation enthalpies (computed, gas phase, 298.15 K, from a machine-learned potential, ±0.02 eV)

CCOC(=O)NCOC:

{"ion_formed": "CCOC(=O)[N-]COC", "atom": "N", "deprotonation_enthalpy_ev": 15.504}

CCOc1cnn[nH]1:

{"ion_formed": "CCOc1cnn[n-]1", "atom": "N", "deprotonation_enthalpy_ev": 14.741}

C#CC(=O)C(=O)CN:

{"ion_formed": "C#CC(=O)C(=O)[CH-]N", "atom": "C", "deprotonation_enthalpy_ev": 14.953}
{"ion_formed": "[C-]#CC(=O)C(=O)CN", "atom": "C", "deprotonation_enthalpy_ev": 15.259}
{"ion_formed": "C#CC(=O)C(=O)C[NH-]", "atom": "N", "deprotonation_enthalpy_ev": 15.884}

CC#CCO:

{"ion_formed": "CC#CC[O-]", "atom": "O", "deprotonation_enthalpy_ev": 16.237}